Distorted molecules, calculated positions (pm) and forces (nN, ±0.014). Atoms in the order of the SMILES, hydrogens last

CC(C)(C)CO/C=C/S(C)(=O)=O

Energy above the relaxed shape: 1805 zJ

atom x y z Fx Fy Fz
C1 -54.2 -83.5 275.5 3.202 6.549 -2.521
C2 5.2 -142.8 145.3 -27.130 5.412 2.380
C3 -107.5 -264.4 136.9 -3.559 6.298 -1.454
C4 95.5 -224.1 163.5 29.740 -8.507 5.560
C5 -21.8 -66.0 22.3 10.552 -1.328 2.132
O6 88.9 27.2 36.4 0.678 3.363 -3.306
C7 112.9 122.6 -72.0 -22.222 -18.645 -6.387
C8 14.7 110.4 -174.4 8.902 9.385 2.218
S9 54.8 257.1 -293.6 15.011 -14.090 -8.437
C10 -76.0 350.1 -289.6 -4.948 3.760 -6.180
O11 70.8 174.7 -429.1 -3.301 4.805 6.269
O12 194.0 313.7 -270.9 -6.851 0.013 1.891
H13 -41.6 -131.7 366.8 -0.738 -2.868 1.710
H14 12.6 -0.9 295.2 1.660 1.072 0.408
H15 -139.9 -16.0 268.4 -1.267 -1.836 -0.481
H16 -203.1 -208.7 122.1 0.251 -1.581 0.823
H17 -90.7 -317.7 51.9 0.810 -2.864 -3.809
H18 -100.1 -323.1 222.0 -0.426 -1.399 2.482
H19 132.1 -283.3 249.7 -2.974 1.091 0.850
H20 203.8 -130.3 186.6 -2.214 -3.763 -1.210
H21 137.2 -289.6 91.4 -0.058 -0.094 -2.804
H22 -110.9 -19.2 28.2 -4.861 2.134 -1.074
H23 15.1 -132.3 -54.3 -1.938 -0.161 -1.849
H24 173.9 172.1 -31.0 14.033 13.041 6.173
H25 -53.1 37.0 -205.3 -1.083 -1.357 -0.181
H26 -72.4 394.4 -197.0 -1.673 1.084 4.181
H27 -50.2 446.6 -358.8 -1.850 -4.176 1.390
H28 -158.6 265.9 -319.8 2.255 4.659 1.228

COC(=O)c1ccc([Si](C)(C)C)[nH]1

Energy above the relaxed shape: 460 zJ

atom x y z Fx Fy Fz
C1 -156.3 480.8 -176.2 6.423 4.755 9.001
O2 -149.1 373.1 -80.4 -0.197 -1.696 0.462
C3 -71.1 264.5 -114.6 -0.766 5.442 -4.125
O4 -10.0 267.9 -222.8 -1.168 -1.707 3.491
C5 -76.6 162.9 -15.5 5.166 -4.456 -6.210
C6 -126.4 133.2 102.4 -7.057 9.347 4.948
C7 -92.3 16.6 148.4 4.857 -9.657 0.944
C8 -3.7 -48.3 48.8 -6.401 7.744 2.634
Si9 72.3 -202.7 48.2 5.185 -6.896 3.501
C10 29.0 -303.0 213.4 2.534 7.141 -2.013
C11 266.7 -180.2 49.0 -4.215 -1.995 -8.201
C12 23.2 -308.2 -92.6 -0.413 1.935 -1.468
N13 -5.5 46.3 -46.7 5.152 -0.861 -7.532
H14 -191.9 449.6 -262.9 -2.530 -1.945 -6.246
H15 -217.9 562.1 -122.3 1.363 -2.311 -1.840
H16 -43.4 519.7 -182.7 -4.187 -0.913 -0.673
H17 -189.0 209.7 151.6 0.518 -1.212 0.030
H18 -112.2 -34.4 240.7 -0.582 0.489 0.432
H19 64.0 -239.7 296.7 -0.671 -0.390 -0.182
H20 -72.5 -315.1 214.0 -4.281 -0.603 0.657
H21 77.1 -392.1 220.9 2.304 -4.214 -0.157
H22 295.1 -122.4 125.3 2.188 3.114 4.789
H23 312.6 -278.7 41.3 0.311 0.255 0.459
H24 289.0 -124.3 -50.4 -0.143 -1.318 2.473
H25 47.7 -259.4 -186.3 -0.279 0.410 -0.499
H26 -80.4 -331.0 -92.7 -2.042 0.488 0.011
H27 63.6 -403.3 -103.3 2.243 -2.698 0.576
H28 53.1 29.8 -141.9 -3.311 1.756 4.742

Brc1ccc(-c2ccccc2)s1

Energy above the relaxed shape: 419 zJ

atom x y z Fx Fy Fz
Br1 -152.3 252.9 441.0 -0.202 -0.286 0.030
C2 -131.4 133.6 299.6 3.681 1.672 -1.036
C3 -178.6 9.7 277.0 0.512 3.361 -0.290
C4 -141.3 -41.7 157.6 2.111 -1.742 -3.391
C5 -46.3 34.5 92.4 -1.249 -5.590 -2.549
C6 20.6 -7.2 -32.9 4.214 12.804 4.382
C7 -0.8 -114.5 -95.9 -1.315 -12.297 -9.232
C8 56.4 -158.0 -220.9 3.420 11.656 4.947
C9 148.9 -65.0 -277.3 -0.003 -0.820 0.157
C10 187.0 56.0 -221.4 -11.633 -5.770 11.492
C11 114.2 85.2 -87.2 3.005 0.811 -4.180
S12 -9.3 166.9 177.0 0.048 4.961 3.214
H13 -249.9 -24.8 335.4 -4.968 -3.167 4.210
H14 -172.2 -136.3 118.1 -0.413 -0.408 -0.014
H15 -68.4 -186.4 -63.8 -2.164 -1.706 1.850
H16 43.5 -244.4 -266.2 -1.699 -6.378 -2.753
H17 200.8 -87.6 -366.6 0.339 -0.966 -1.591
H18 250.8 120.7 -252.5 6.332 6.010 -3.665
H19 131.5 182.9 -31.7 -0.019 -2.148 -1.582

N#C[C@H]1CC[C@@H]1F

Energy above the relaxed shape: 186 zJ

atom x y z Fx Fy Fz
N1 -62.4 312.0 -37.8 0.006 -0.204 -0.119
C2 -61.9 196.3 -37.7 -0.093 -0.100 0.777
C3 -56.1 51.1 -35.6 -1.763 -0.618 -2.949
C4 73.4 -19.8 -84.0 0.252 0.146 -0.029
C5 51.3 -124.1 28.1 -0.397 -2.933 -2.418
C6 -46.1 -32.3 85.1 7.212 8.660 10.042
F7 -148.1 -64.5 161.9 -3.144 -1.997 -0.086
H8 -143.6 9.0 -84.7 -0.118 0.410 -1.303
H9 160.7 42.2 -65.7 -0.034 -0.007 0.051
H10 73.9 -54.6 -186.7 -0.022 -0.004 0.043
H11 137.8 -163.0 80.8 -0.399 0.289 0.510
H12 -11.3 -206.1 -6.6 0.680 -0.886 -0.883
H13 21.3 41.8 169.1 -2.181 -2.756 -3.635